**Vibrations, calculated (gas phase, harmonic)**

NC(=O)[C@@H]1C[C@@H]2S[C@@H]2C[C@H]1COc1cccnn1, C12H15N3O2S

Vibrational wavenumbers, cm⁻¹: 32, 53, 61, 74, 83, 98, 170, 182, 220, 237, 278, 291, 293, 348, 374, 392, 428, 490, 510, 542, 547, 572, 581, 618, 620, 632, 644, 646, 723, 756, 767, 808, 824, 829, 851, 924, 942, 943, 970, 1006, 1009, 1013, 1024, 1039, 1058, 1065, 1076, 1116, 1116, 1132, 1145, 1154, 1182, 1195, 1226, 1243, 1254, 1282, 1307, 1327, 1336, 1345, 1359, 1365, 1387, 1390, 1401, 1416, 1424, 1436, 1478, 1489, 1496, 1516, 1601, 1642, 1660, 1748, 3006, 3038, 3057, 3066, 3079, 3085, 3104, 3136, 3149, 3162, 3199, 3212, 3225, 3488, 3670
Zero-point energy: 168.0 kcal/mol
Entropy at 298.15 K (vibrations below 60 cm^-1 counted as 60): 530.7 J/(mol K)
Rotational constants (GHz): 0.542, 0.272, 0.224

NC(=O)[C@@H]1C[C@@H]2S[C@H]2C[C@H]1COc1cccnn1, C12H15N3O2S

Vibrational wavenumbers, cm⁻¹: 30, 36, 60, 82, 90, 115, 154, 180, 196, 248, 280, 290, 313, 363, 368, 386, 416, 451, 505, 512, 520, 543, 594, 614, 630, 636, 654, 686, 746, 754, 773, 801, 828, 832, 900, 911, 942, 942, 950, 972, 1010, 1021, 1029, 1056, 1059, 1064, 1092, 1113, 1122, 1134, 1138, 1162, 1171, 1186, 1215, 1243, 1250, 1255, 1279, 1299, 1302, 1329, 1344, 1364, 1374, 1378, 1407, 1420, 1433, 1434, 1479, 1508, 1511, 1512, 1600, 1641, 1643, 1753, 3031, 3049, 3059, 3063, 3076, 3100, 3107, 3122, 3133, 3141, 3200, 3212, 3224, 3512, 3682
Zero-point energy: 167.8 kcal/mol
Entropy at 298.15 K (vibrations below 60 cm^-1 counted as 60): 529.9 J/(mol K)
Rotational constants (GHz): 0.581, 0.255, 0.211